Conformers, calculated (gas phase, atoms numbered as in the SMILES, hydrogens last, machine-learned potential, ±0.1 kcal/mol)

CC[Si](C)(C)c1ccccc1C#Cc1ccc[nH]1:

| conformer | shape | relative energy (kcal/mol) |
| --- | --- | --- |
| 1 | C1-C2-Si3-C4 69°; C2-Si3-C6-C7 -118° | 0.00 |
| 2 | C1-C2-Si3-C4 -70°; C2-Si3-C6-C7 -120° | 0.32 |
| 3 | C1-C2-Si3-C4 164°; C2-Si3-C6-C7 -123° | 0.37 |
| 4 | C1-C2-Si3-C4 -60°; C2-Si3-C6-C7 0° | 0.95 |
| 5 | C1-C2-Si3-C4 -169°; C2-Si3-C6-C7 5° | 1.03 |

CC[Si](C)(C)c1ccccc1/N=C/c1ccc2ccccc2c1:

| conformer | shape | relative energy (kcal/mol) |
| --- | --- | --- |
| 1 | C1-C2-Si3-C4 167°; C2-Si3-C6-C7 -125°; C10-C11-N12-C13 46°; N12-C13-C14-C15 1° | 0.00 |
| 2 | C1-C2-Si3-C4 -60°; C2-Si3-C6-C7 -115°; C10-C11-N12-C13 -44°; N12-C13-C14-C15 -1° | 0.35 |
| 3 | C1-C2-Si3-C4 61°; C2-Si3-C6-C7 -3°; C10-C11-N12-C13 43°; N12-C13-C14-C15 0° | 0.92 |
| 4 | C1-C2-Si3-C4 59°; C2-Si3-C6-C7 4°; C10-C11-N12-C13 -44°; N12-C13-C14-C15 -2° | 0.93 |
| 5 | C1-C2-Si3-C4 -66°; C2-Si3-C6-C7 -116°; C10-C11-N12-C13 -42°; N12-C13-C14-C15 180° | 1.19 |

CC[Si](C)(C)c1ccccc1/N=C\c1ccc2ccccc2c1:

| conformer | shape | relative energy (kcal/mol) |
| --- | --- | --- |
| 1 | C1-C2-Si3-C4 -173°; C2-Si3-C6-C7 -112°; C10-C11-N12-C13 76°; N12-C13-C14-C15 -168° | 0.00 |
| 2 | C1-C2-Si3-C4 -74°; C2-Si3-C6-C7 -130°; C10-C11-N12-C13 -72°; N12-C13-C14-C15 160° | 0.20 |
| 3 | C1-C2-Si3-C4 66°; C2-Si3-C6-C7 125°; C10-C11-N12-C13 84°; N12-C13-C14-C15 4° | 0.28 |
| 4 | C1-C2-Si3-C4 -71°; C2-Si3-C6-C7 -130°; C10-C11-N12-C13 -88°; N12-C13-C14-C15 -177° | 0.44 |

CC[Si](C)(C)c1ccno1:

| conformer | shape | relative energy (kcal/mol) |
| --- | --- | --- |
| 1 | C1-C2-Si3-C4 -56°; C2-Si3-C6-C7 -123° | 0.00 |
| 2 | C1-C2-Si3-C4 65°; C2-Si3-C6-C7 -117° | 0.37 |
| 3 | C1-C2-Si3-C4 -62°; C2-Si3-C6-C7 0° | 0.42 |

CC[Si](C)(C)c1cnc2c(n1)NC[C@H](NC(=O)[C@@H](C)N(C)C)C2:

| conformer | shape | relative energy (kcal/mol) |
| --- | --- | --- |
| 1 | C1-C2-Si3-C4 49°; C2-Si3-C6-C7 -10°; C13-C14-N15-C16 173°; C14-N15-C16-O17 -12°; N15-C16-C18-C19 -160° | 0.00 |
| 2 | C1-C2-Si3-C4 179°; C2-Si3-C6-C7 -120°; C13-C14-N15-C16 75°; C14-N15-C16-O17 0°; N15-C16-C18-C19 -92° | 1.44 |
| 3 | C1-C2-Si3-C4 67°; C2-Si3-C6-C7 -118°; C13-C14-N15-C16 73°; C14-N15-C16-O17 0°; N15-C16-C18-C19 -94° | 1.83 |
| 4 | C1-C2-Si3-C4 -61°; C2-Si3-C6-C7 -1°; C13-C14-N15-C16 77°; C14-N15-C16-O17 -3°; N15-C16-C18-C19 -155° | 1.97 |
| 5 | C1-C2-Si3-C4 -59°; C2-Si3-C6-C7 -116°; C13-C14-N15-C16 -63°; C14-N15-C16-O17 5°; N15-C16-C18-C19 -91° | 2.80 |

CC[Si](C)(C)c1cncc(Cl)c1OC(F)(F)F:

| conformer | shape | relative energy (kcal/mol) |
| --- | --- | --- |
| 1 | C1-C2-Si3-C4 62°; C2-Si3-C6-C7 81°; C10-C12-O13-C14 -93°; C12-O13-C14-F15 177° | 0.00 |
| 2 | C1-C2-Si3-C4 -172°; C2-Si3-C6-C7 107°; C10-C12-O13-C14 -74°; C12-O13-C14-F15 112° | 0.26 |
| 3 | C1-C2-Si3-C4 64°; C2-Si3-C6-C7 -40°; C10-C12-O13-C14 -93°; C12-O13-C14-F15 59° | 0.43 |
| 4 | C1-C2-Si3-C4 52°; C2-Si3-C6-C7 -157°; C10-C12-O13-C14 -93°; C12-O13-C14-F15 -62° | 0.48 |
| 5 | C1-C2-Si3-C4 177°; C2-Si3-C6-C7 -19°; C10-C12-O13-C14 -77°; C12-O13-C14-F15 0° | 0.61 |